Conformers (computed, isolated molecules, atoms numbered as in the SMILES, hydrogens last, ±0.1 kcal/mol)

CNc1ccc2c(c1)CCC[C@@](COC1CC1)(C(C)C)CC2

| conformer | shape | ΔE (kcal/mol) |
| --- | --- | --- |
| 1 | C1-N2-C3-C4 162°; C11-C12-C13-O14 -175°; C12-C13-O14-C15 179°; C13-O14-C15-C16 152°; C11-C12-C18-C19 174° | 0.00 |
| 2 | C1-N2-C3-C4 -18°; C11-C12-C13-O14 -174°; C12-C13-O14-C15 179°; C13-O14-C15-C16 152°; C11-C12-C18-C19 175° | 0.17 |
| 3 | C1-N2-C3-C4 18°; C11-C12-C13-O14 176°; C12-C13-O14-C15 174°; C13-O14-C15-C16 -81°; C11-C12-C18-C19 -74° | 0.19 |
| 4 | C1-N2-C3-C4 -18°; C11-C12-C13-O14 60°; C12-C13-O14-C15 -173°; C13-O14-C15-C16 153°; C11-C12-C18-C19 178° | 0.81 |

CNc1ccc2c(c1)CCCC2

| conformer | shape | ΔE (kcal/mol) |
| --- | --- | --- |
| 1 | C1-N2-C3-C4 163° | 0.00 |
| 2 | C1-N2-C3-C4 -20° | 0.19 |
| 3 | C1-N2-C3-C4 -19° | 2.47 |
| 4 | C1-N2-C3-C4 163° | 2.53 |

CNc1ccc2c(c1)CCC[C@@H]2[N+](=O)[O-]

| conformer | shape | ΔE (kcal/mol) |
| --- | --- | --- |
| 1 | C1-N2-C3-C4 166°; C11-C12-N13-O14 -34° | 0.00 |
| 2 | C1-N2-C3-C4 -166°; C11-C12-N13-O14 129° | 0.35 |
| 3 | C1-N2-C3-C4 17°; C11-C12-N13-O14 132° | 0.64 |
| 4 | C1-N2-C3-C4 165°; C11-C12-N13-O14 135° | 3.89 |

CNc1ccc2c(c1)NCS2

| conformer | shape | ΔE (kcal/mol) |
| --- | --- | --- |
| 1 | C1-N2-C3-C4 -17° | 0.00 |
| 2 | C1-N2-C3-C4 163° | 0.06 |

CNc1ccc2c(c1)S[C@@H](C(F)(F)F)CC2

| conformer | shape | ΔE (kcal/mol) |
| --- | --- | --- |
| 1 | C1-N2-C3-C4 166°; S9-C10-C11-F12 -64° | 0.00 |
| 2 | C1-N2-C3-C4 -18°; S9-C10-C11-F12 64° | 0.26 |
| 3 | C1-N2-C3-C4 19°; S9-C10-C11-F12 177° | 0.31 |
| 4 | C1-N2-C3-C4 165°; S9-C10-C11-F12 -52° | 0.37 |

CNc1ccc2c(n1)CCC[C@@H](C)CC2

| conformer | shape | ΔE (kcal/mol) |
| --- | --- | --- |
| 1 | C1-N2-C3-C4 18° | 0.00 |
| 2 | C1-N2-C3-C4 -18° | 0.02 |
| 3 | C1-N2-C3-C4 -19° | 0.04 |
| 4 | C1-N2-C3-C4 167° | 0.23 |
| 5 | C1-N2-C3-C4 -167° | 0.25 |